Conformers (computed, gas phase, atoms numbered as in the SMILES, hydrogens last, ±0.4 kJ/mol):

**CO[C@H]1CC[C@H](OC[C@H]2CCCSC2)C[C@@H](OCC2CCCC2)C1**

conformer	shape	energy above the lowest (kJ/mol)
1	C1-O2-C3-C4 167°; C5-C6-O7-C8 67°; C6-O7-C8-C9 170°; O7-C8-C9-C10 177°; C15-C16-O17-C18 -146°; C8 on C9 equatorial	0.00
2	C1-O2-C3-C4 80°; C5-C6-O7-C8 83°; C6-O7-C8-C9 -179°; O7-C8-C9-C10 63°; C15-C16-O17-C18 -69°; C8 on C9 equatorial	0.00
3	C1-O2-C3-C4 80°; C5-C6-O7-C8 82°; C6-O7-C8-C9 -176°; O7-C8-C9-C10 62°; C15-C16-O17-C18 -153°; C8 on C9 equatorial	3.54
4	C1-O2-C3-C4 77°; C5-C6-O7-C8 160°; C6-O7-C8-C9 -86°; O7-C8-C9-C10 169°; C15-C16-O17-C18 -168°; C8 on C9 axial	7.36
5	C1-O2-C3-C4 77°; C5-C6-O7-C8 83°; C6-O7-C8-C9 -180°; O7-C8-C9-C10 58°; C15-C16-O17-C18 -170°; C8 on C9 axial	8.67

**CO[C@H]1CC[C@H](OC[C@@H]2CCCSC2)C[C@H](OCC2CCCC2)C1**

conformer	shape	energy above the lowest (kJ/mol)
1	C1-O2-C3-C4 69°; C5-C6-O7-C8 159°; C6-O7-C8-C9 -170°; O7-C8-C9-C10 -173°; C15-C16-O17-C18 165°; C8 on C9 equatorial	0.00
2	C1-O2-C3-C4 164°; C5-C6-O7-C8 122°; C6-O7-C8-C9 -76°; O7-C8-C9-C10 -63°; C15-C16-O17-C18 65°; C8 on C9 equatorial	6.74
3	C1-O2-C3-C4 163°; C5-C6-O7-C8 157°; C6-O7-C8-C9 177°; O7-C8-C9-C10 -178°; C15-C16-O17-C18 124°; C8 on C9 equatorial	6.90
4	C1-O2-C3-C4 70°; C5-C6-O7-C8 157°; C6-O7-C8-C9 -177°; O7-C8-C9-C10 -61°; C15-C16-O17-C18 69°; C8 on C9 equatorial	9.49
5	C1-O2-C3-C4 163°; C5-C6-O7-C8 -63°; C6-O7-C8-C9 -176°; O7-C8-C9-C10 -175°; C15-C16-O17-C18 109°; C8 on C9 equatorial	13.48

**CO[C@H]1CC[C@H](OC[C@@H]2CCCSC2)C[C@@H](OCC2CCCC2)C1**

conformer	shape	energy above the lowest (kJ/mol)
1	C1-O2-C3-C4 167°; C5-C6-O7-C8 162°; C6-O7-C8-C9 171°; O7-C8-C9-C10 -51°; C15-C16-O17-C18 -161°; C8 on C9 axial	0.00
2	C1-O2-C3-C4 -59°; C5-C6-O7-C8 65°; C6-O7-C8-C9 -177°; O7-C8-C9-C10 -175°; C15-C16-O17-C18 -162°; C8 on C9 axial	12.20
3	C1-O2-C3-C4 168°; C5-C6-O7-C8 86°; C6-O7-C8-C9 86°; O7-C8-C9-C10 -172°; C15-C16-O17-C18 -154°; C8 on C9 axial	13.60
4	C1-O2-C3-C4 153°; C5-C6-O7-C8 175°; C6-O7-C8-C9 -171°; O7-C8-C9-C10 -171°; C15-C16-O17-C18 -163°	16.10
5	C1-O2-C3-C4 169°; C5-C6-O7-C8 58°; C6-O7-C8-C9 66°; O7-C8-C9-C10 -179°; C15-C16-O17-C18 -67°; C8 on C9 axial	19.23

**CC(=O)[C@H]1[C@H](Cl)[C@H]1NS(=O)(=O)c1nncc2c1CCCC2**

conformer	shape	energy above the lowest (kJ/mol)
1	C1-C2-C4-C5 151°; C5-C7-N8-S9 -171°; C7-N8-S9-O10 41°; N8-S9-C12-N13 6°; hydrogen bond N8-H···O3 2.03 Å	0.00
2	C1-C2-C4-C5 148°; C5-C7-N8-S9 175°; C7-N8-S9-O10 173°; N8-S9-C12-N13 67°; hydrogen bond N8-H···O3 2.10 Å	16.64
3	C1-C2-C4-C5 162°; C5-C7-N8-S9 154°; C7-N8-S9-O10 -35°; N8-S9-C12-N13 -102°; hydrogen bond N8-H···O3 2.18 Å	25.70

**CC(=O)[C@H]1[C@@H](Cl)[C@H]1NS(=O)(=O)c1nncc2c1CCCC2**

conformer	shape	energy above the lowest (kJ/mol)
1	C1-C2-C4-C5 146°; C5-C7-N8-S9 -169°; C7-N8-S9-O10 175°; N8-S9-C12-N13 8°; hydrogen bond N8-H···O3 1.96 Å	0.00
2	C1-C2-C4-C5 146°; C5-C7-N8-S9 -169°; C7-N8-S9-O10 45°; N8-S9-C12-N13 0°; hydrogen bond N8-H···O3 1.95 Å	0.69
3	C1-C2-C4-C5 138°; C5-C7-N8-S9 172°; C7-N8-S9-O10 180°; N8-S9-C12-N13 80°; hydrogen bond N8-H···O3 2.13 Å	10.59
4	C1-C2-C4-C5 146°; C5-C7-N8-S9 -170°; C7-N8-S9-O10 177°; N8-S9-C12-N13 6°; hydrogen bond N8-H···O3 1.95 Å	14.50
5	C1-C2-C4-C5 134°; C5-C7-N8-S9 -103°; C7-N8-S9-O10 -51°; N8-S9-C12-N13 -68°; hydrogen bond N8-H···O3 2.01 Å	15.34

**CC(=O)[C@H]1[C@@H](Cl)[C@@H]1NS(=O)(=O)c1nncc2c1CCCC2**

conformer	shape	energy above the lowest (kJ/mol)
1	C1-C2-C4-C5 121°; C5-C7-N8-S9 -142°; C7-N8-S9-O10 49°; N8-S9-C12-N13 -15°	0.00
2	C1-C2-C4-C5 120°; C5-C7-N8-S9 72°; C7-N8-S9-O10 179°; N8-S9-C12-N13 16°	2.75
3	C1-C2-C4-C5 -63°; C5-C7-N8-S9 74°; C7-N8-S9-O10 -49°; N8-S9-C12-N13 11°	6.69
4	C1-C2-C4-C5 -69°; C5-C7-N8-S9 -135°; C7-N8-S9-O10 -178°; N8-S9-C12-N13 3°	8.13